Tautomeric equilibria, calculated (gas phase, 298.15 K, ±1.7 to 4 kJ/mol)

tautomer A,tautomer B,ΔH (A to B) (kJ/mol),ΔG (A to B) (kJ/mol),B at equilibrium (%)
CSCC(=O)NCc1ccccc1,CSCC(O)=NCc1ccccc1,60.7,61.2,<1
CSCC(=O)NCc1ccccc1,CSC=C(O)NCc1ccccc1,83.8,83.6,<1
COC(=O)CNC(=O)c1cccc(CO)c1,COC(O)=CNC(=O)c1cccc(CO)c1,93.3,96.8,<1
COC(=O)CNC(=O)c1cccc(CO)c1,COC(O)=CN=C(O)c1cccc(CO)c1,140.5,144.4,<1
COC(=O)CNC(=O)c1cccc(CO)c1,COC(=O)CN=C(O)c1cccc(CO)c1,52.5,57.1,<1
COCCC(C)C(N)=O,COCCC(C)C(=N)O,54.1,56.0,<1
COCCC(C)C(N)=O,COCCC(C)=C(N)O,88.2,87.6,<1
C=CNC(C=C)P(C)C,C=CC(N=CC)P(C)C,-29.4,-31.1,>99
CN(C)COC(=O)C(O)Cc1ccccc1,CN(C)COC(O)C(O)=Cc1ccccc1,91.7,93.5,<1
CN(C)COC(=O)C(O)Cc1ccccc1,CN(C)COC(O)=C(O)Cc1ccccc1,111.4,109.1,<1
CN(C)COC(=O)C(O)Cc1ccccc1,CN(C)COC(O)C(=O)Cc1ccccc1,68.6,65.6,<1
CC(C)(C)c1ccncc1O,CC(C)(C)C1C=CN=CC1=O,88.6,86.8,<1
CN(C)CC=CC(=O)CBr,CN(C)CC=CC(O)=CBr,24.1,24.7,<1
CC(=O)OC(C)CCCc1ccccc1,C=C(O)OC(C)CCCc1ccccc1,114.9,117.1,<1
COC(=O)C1CCCCC1O,COC(O)=C1CCCCC1O,114.0,110.3,<1
CCc1cc[nH]c1NCN(C#Cc1ncccn1)c1nnn[nH]1,CCC1C=CN=C1NCN(C#Cc1ncccn1)c1nnn[nH]1,27.1,27.7,<1
CCc1cc[nH]c1NCN(C#Cc1ncccn1)c1nnn[nH]1,CCC1C=CN=C1NCN(C#Cc1ncccn1)c1nn[nH]n1,34.3,34.6,<1
CCc1cc[nH]c1NCN(C#Cc1ncccn1)c1nnn[nH]1,CCC1C=CNC1=NCN(C#Cc1ncccn1)c1nn[nH]n1,46.2,46.7,<1
CCc1cc[nH]c1NCN(C#Cc1ncccn1)c1nnn[nH]1,CCc1cc[nH]c1NCN(C#Cc1ncccn1)c1nn[nH]n1,5.8,7.6,4
COC(=O)C1CCCO1,COC(O)=C1CCCO1,103.7,102.5,<1
COc1ccc(C2C(=O)NC2C(=O)O)cc1,COc1ccc(C2=C(O)NC2=C(O)O)cc1,231.6,228.1,<1
COc1ccc(C2C(=O)NC2C(=O)O)cc1,COc1ccc(C2C(=O)NC2=C(O)O)cc1,117.1,113.8,<1
COc1ccc(C2C(=O)NC2C(=O)O)cc1,COc1ccc(C2C(O)=NC2C(=O)O)cc1,68.2,68.7,<1
COc1ccc(C2C(=O)NC2C(=O)O)cc1,COc1ccc(C2C(O)=NC2=C(O)O)cc1,176.1,173.0,<1